**Geometry, computed (gas phase, Å, at the energy minimum)**

22
C7H14S
H 0.648 3.153 2.651
C -0.642 -2.398 -1.881
H -0.797 1.242 1.971
S -2.013 -3.212 -1.012
H -0.962 3.397 0.731
H 1.067 -0.383 1.358
H -1.129 -1.723 -2.586
H 1.498 0.661 0.017
C 0.310 -1.626 -0.979
C 0.653 0.307 0.617
H 0.733 -2.309 -0.237
H -0.109 -3.147 -2.463
H 1.935 2.593 1.492
C -0.082 2.791 0.580
C 0.882 2.645 1.728
H 1.146 -1.275 -1.592
H -1.177 -0.783 0.320
H -1.257 -4.064 -0.311
C 0.027 1.485 1.312
H -0.732 0.252 -1.022
C -0.329 -0.439 -0.276
H 0.332 2.833 -0.417

Structure: SCCCCC1CC1

30
C13H16O
H 0.549 2.707 1.513
C -0.505 -0.178 1.572
C 1.627 3.083 -1.679
C -0.075 -2.233 -1.413
C 1.083 -2.118 1.736
C -1.209 0.826 0.656
C -0.240 1.631 -0.170
C 1.539 3.272 -0.302
C -0.145 1.453 -1.549
H -1.811 1.497 1.271
C 0.779 2.174 -2.300
H 1.791 -2.802 1.232
C 0.614 2.552 0.443
H 0.152 0.352 2.264
H 1.093 -0.676 0.212
H 0.794 -1.722 -1.805
C -0.468 -2.062 -0.149
H -2.448 -2.025 0.685
H -2.100 -3.442 -0.309
H 2.345 3.643 -2.260
O 0.938 -2.155 2.933
H 0.837 2.022 -3.370
C 0.329 -1.194 0.803
H -1.896 0.301 -0.011
H -1.237 -0.696 2.192
H -0.799 0.741 -2.036
H -0.619 -2.884 -2.085
C -1.678 -2.748 0.414
H 2.190 3.981 0.189
H -1.430 -3.300 1.323

Structure: C=C(C)[C@H](C=O)CCc1ccccc1

18
C6H10FN
C 0.448 0.574 -0.918
C 0.520 0.397 0.579
C -0.900 0.237 -1.496
H 0.685 1.612 -1.151
H 1.998 -2.230 0.672
H -0.832 1.902 1.288
H -1.036 0.503 -2.538
F 0.980 2.696 0.966
H 0.446 1.424 2.445
H 1.214 -0.028 -1.409
H 0.761 -1.881 -0.557
C -1.900 -0.351 -0.842
H -2.837 -0.561 -1.336
C 0.215 1.618 1.402
C 0.967 -1.919 0.513
H -1.809 -0.640 0.197
H 0.330 -2.679 0.962
N 0.751 -0.673 1.226

Structure: C=CC/C(CF)=N\C

31
C12H15N3O
H 0.329 3.810 -0.059
C 2.070 -0.049 -0.680
H -0.394 -2.970 1.990
N -0.806 2.745 -1.421
H 1.868 -2.204 -2.339
C 0.756 -1.597 0.804
H 0.689 1.265 -1.692
H -1.100 3.643 -1.777
H -1.937 3.847 0.858
C -2.158 1.722 1.175
H -1.536 0.852 1.386
N 1.123 1.038 -0.811
C -0.263 2.892 -0.068
H 0.782 -0.822 1.559
C -0.604 -5.022 0.300
C 1.393 -1.372 -0.420
H 2.732 0.199 0.148
C 0.739 1.780 0.248
N -1.153 -6.024 0.492
C 0.718 -3.572 -1.162
C 0.077 -3.783 0.058
H -1.629 2.155 -1.408
C -1.305 2.978 1.048
H -2.735 1.518 0.271
H 0.700 -4.344 -1.917
C 1.371 -2.368 -1.392
C 0.099 -2.793 1.045
O 1.162 1.608 1.383
H 2.661 -0.107 -1.593
H -2.871 1.826 1.990
H -0.778 3.151 1.985

Structure: CC[C@H](N)C(=O)NCc1ccc(C#N)cc1